Tautomeric equilibria (calculated, isolated molecules, 298.15 K, from a machine-learned potential, ±0.5 kcal/mol)

tautomer A	tautomer B	ΔH (A to B) (kcal/mol)	ΔG (A to B) (kcal/mol)
CC(C)(C)CNC(=O)NCC=O	CC(C)(C)CNC(O)=NCC=O	16.5	17.0
CC(C)(C)CNC(=O)NCC=O	CC(C)(C)CN=C(O)NCC=O	16.8	16.7
CC(C)(C)CNC(=O)NCC=O	CC(C)(C)CNC(O)=NC=CO	19.6	19.9
CC(C)(C)CNC(=O)NCC=O	CC(C)(C)CN=C(O)NC=CO	20.0	21.1
CC(C)(C)CNC(=O)NCCN	CC(C)(C)CNC(O)=NCCN	13.3	14.2
CC(C)(C)CNC(=O)NCCN	CC(C)(C)CN=C(O)NCCN	16.2	17.2
CC(C)(C)CNC(=O)NCCO	CC(C)(C)CNC(O)=NCCO	15.0	15.5
CC(C)(C)CNC(=O)NCCO	CC(C)(C)CN=C(O)NCCO	17.3	17.4
CC(C)(C)CNC(=O)NCCl	CC(C)(C)CNC(O)=NCCl	14.3	14.8
CC(C)(C)CNC(=O)NCCl	CC(C)(C)CN=C(O)NCCl	16.1	16.4
CC(C)(C)CNC(=O)NCO	CC(C)(C)CNC(O)=NCO	16.1	16.1
CC(C)(C)CNC(=O)NCO	CC(C)(C)CN=C(O)NCO	16.3	16.5
CC(C)(C)CNC(=O)NCS	CC(C)(C)CN=C(O)NCS	16.3	16.4
CC(C)(C)CNC(=O)NCS	CC(C)(C)CNC(O)=NCS	15.6	15.7